## Calculated acidities (isolated molecules, 298.15 K, ±0.6 kcal/mol)

### CC(=O)ON1CCN(C(C)=O)CC1

ion formed: atom | deprotonation enthalpy (kcal/mol)
[CH2-]C(=O)ON1CCN(C(C)=O)CC1: C | 365.2
[CH2-]C(=O)N1CCN(OC(C)=O)CC1: C | 368.1

### CC(C)(C)C1NC1c1ccc(F)cc1

CC(C)(C)C1[N-]C1c1ccc(F)cc1: N | 371.1

### C#Cn1ccc(N)c1

[C-]#Cn1ccc(N)c1: C | 370.1
C#Cn1ccc([NH-])c1: N | 371.7